## Bond dissociation enthalpies of CC(C)(CO)CCc1ccccc1 (computed, isolated molecules, 298.15 K, ±0.6 kcal/mol)

| bond | radicals formed | bond dissociation enthalpy (kcal/mol) |
| --- | --- | --- |
| C-C | methyl radical, [CH3] + C[C](CO)CCc1ccccc1 | 86.1 |
| C-C | C[C](C)CCc1ccccc1 + [CH2]O | 83.7 |
| C-O | [CH2]C(C)(C)CCc1ccccc1 + hydroxyl radical, [OH] | 95.2 |
| C-C | C[C](C)CO + [CH2]Cc1ccccc1 | 87.5 |
| C-C | [CH2]C(C)(C)CO + benzyl radical, [CH2]c1ccccc1 | 77.2 |
| C-C | [CH2]CC(C)(C)CO + phenyl radical, [c]1ccccc1 | 102.7 |
| C-H | [CH2]C(C)(CO)CCc1ccccc1 + hydrogen atom, [H] | 101.8 |
| C-H | CC(C)([CH]O)CCc1ccccc1 + hydrogen atom, [H] | 95.9 |
| O-H | CC(C)(C[O])CCc1ccccc1 + hydrogen atom, [H] | 105.0 |
| C-H | CC(C)([CH]Cc1ccccc1)CO + hydrogen atom, [H] | 98.3 |
| C-H | CC(C)(CO)C[CH]c1ccccc1 + hydrogen atom, [H] | 86.7 |
| C-H | CC(C)(CO)CCc1[c]cccc1 + hydrogen atom, [H] | 112.5 |
| C-H | CC(C)(CO)CCc1c[c]ccc1 + hydrogen atom, [H] | 112.6 |
| C-H | CC(C)(CO)CCc1cc[c]cc1 + hydrogen atom, [H] | 113.1 |